# Electron affinities of radicals (computed, isolated molecules, 298.15 K, from a machine-learned potential, ±0.02 eV)

radical                          anion                             electron affinity (eV)
C=CCC(F)=N[O]                    C=CCC(F)=N[O-]                    1.928
O=C1[CH]C(O)CN1                  O=C1[CH-]C(O)CN1                  2.009
[O]C1CNC(=O)C1                   O=C1CC([O-])CN1                   2.487
O=C1CC(O)C[N]1                   O=C1CC(O)C[N-]1                   2.841
CCc1cccc([N]C(=O)CC2CC2)c1       CCc1cccc([N-]C(=O)CC2CC2)c1       2.689
CCc1cccc(NC(=O)[CH]C2CC2)c1      CCc1cccc(NC(=O)[CH-]C2CC2)c1      1.694
COC(=O)C1CN([N]C(C)=O)CCO1       COC(=O)C1CN([N-]C(C)=O)CCO1       2.148
[CH2]C(=O)NN1CCOC(C(=O)OC)C1     [CH2-]C(=O)NN1CCOC(C(=O)OC)C1     1.830
[O]Cc1cnoc1                      [O-]Cc1cnoc1                      2.356
CC(C)(C)c1ncnn1C([O])=O          CC(C)(C)c1ncnn1C(=O)[O-]          4.405
[O]Cc1c[nH]c2cc(-c3ccccc3)ccc12  [O-]Cc1c[nH]c2cc(-c3ccccc3)ccc12  2.162
OCC1=C[N]c2cc(-c3ccccc3)ccc21    OCc1c[n-]c2cc(-c3ccccc3)ccc12     2.775
[NH]CC(O)C(=O)OCC(=O)O           [NH-]CC(O)C(=O)OCC(=O)O           1.748
NC[C](O)C(=O)OCC(=O)O            NC[C-](O)C(=O)OCC(=O)O            1.528
NCC([O])C(=O)OCC(=O)O            NCC([O-])C(=O)OCC(=O)O            2.842
NCC(O)C(=O)O[CH]C(=O)O           NCC(O)C(=O)O[CH-]C(=O)O           2.402
NCC(O)C(=O)OCC([O])=O            NCC(O)C(=O)OCC(=O)[O-]            4.296